Computed conformers (isolated molecules, atoms numbered as in the SMILES, hydrogens last, machine-learned potential, ±0.1 kcal/mol):

CC(=O)O[C@@H]1CC(=O)N(N)C1:

| conformer | shape | relative energy (kcal/mol) |
| --- | --- | --- |
| 1 | C1-C2-O4-C5 180°; C2-O4-C5-C6 -168°; C7-N9-N10-H18 -98° | 0.00 |
| 2 | C1-C2-O4-C5 179°; C2-O4-C5-C6 -80°; C7-N9-N10-H18 15° | 0.19 |
| 3 | C1-C2-O4-C5 179°; C2-O4-C5-C6 -171°; C7-N9-N10-H18 99° | 0.65 |
| 4 | C1-C2-O4-C5 -180°; C2-O4-C5-C6 -76°; C7-N9-N10-H18 94° | 0.81 |

CC(=O)O[C@@H]1CC(=O)N(S(C)(=O)=O)C1:

| conformer | shape | relative energy (kcal/mol) |
| --- | --- | --- |
| 1 | C1-C2-O4-C5 179°; C2-O4-C5-C6 -169°; C7-N9-S10-C11 -61° | 0.00 |
| 2 | C1-C2-O4-C5 180°; C2-O4-C5-C6 -80°; C7-N9-S10-C11 -62° | 0.06 |
| 3 | C1-C2-O4-C5 -179°; C2-O4-C5-C6 -170°; C7-N9-S10-C11 59° | 0.31 |

CC(=O)O[C@@H]1CC(=O)N([N+](=O)[O-])C1:

| conformer | shape | relative energy (kcal/mol) |
| --- | --- | --- |
| 1 | C1-C2-O4-C5 178°; C2-O4-C5-C6 -169°; C7-N9-N10-O11 -24° | 0.00 |
| 2 | C1-C2-O4-C5 -178°; C2-O4-C5-C6 -168°; C7-N9-N10-O11 155° | 0.01 |
| 3 | C1-C2-O4-C5 180°; C2-O4-C5-C6 -79°; C7-N9-N10-O11 -26° | 0.08 |
| 4 | C1-C2-O4-C5 179°; C2-O4-C5-C6 -172°; C7-N9-N10-O11 -151° | 0.90 |
| 5 | C1-C2-O4-C5 -180°; C2-O4-C5-C6 -75°; C7-N9-N10-O11 32° | 0.94 |